## Vibrations, calculated (isolated molecules, harmonic)

### CC(=O)[C@H](CO)Cc1ccccc1, C11H14O2

Frequencies (harmonic, cm-1): 41, 48, 68, 73, 146, 159, 182, 224, 267, 295, 334, 354, 411, 479, 512, 558, 582, 619, 629, 682, 713, 754, 776, 840, 862, 909, 925, 940, 981, 990, 1006, 1010, 1019, 1048, 1050, 1090, 1113, 1126, 1172, 1188, 1199, 1206, 1234, 1242, 1283, 1330, 1349, 1366, 1380, 1392, 1414, 1457, 1469, 1481, 1487, 1495, 1516, 1533, 1631, 1653, 1750, 2995, 3035, 3040, 3049, 3082, 3107, 3115, 3162, 3165, 3174, 3186, 3196, 3208, 3746
Zero-point energy: 143.4 kcal/mol
Entropy at 298.15 K (vibrations below 60 cm^-1 counted as 60): 468.7 J/(mol K)
Rotational constants (GHz): 1.548, 0.495, 0.457

### CC(=O)C[C@H](C#N)CO, C6H9NO2

Frequencies (harmonic, cm-1): 54, 94, 149, 155, 160, 200, 220, 308, 386, 462, 510, 519, 544, 607, 666, 771, 850, 892, 962, 997, 1062, 1074, 1109, 1110, 1188, 1220, 1266, 1315, 1323, 1379, 1406, 1420, 1445, 1470, 1483, 1492, 1516, 1757, 2288, 3039, 3047, 3072, 3080, 3109, 3117, 3136, 3169, 3741
Zero-point energy: 92.0 kcal/mol
Entropy at 298.15 K (vibrations below 60 cm^-1 counted as 60): 404.0 J/(mol K)
Rotational constants (GHz): 1.731, 1.671, 0.999

### CC(=O)C[C@H](C)CO, C6H12O2

Frequencies (harmonic, cm-1): 33, 107, 122, 136, 184, 235, 247, 307, 375, 420, 442, 468, 516, 600, 818, 836, 871, 942, 965, 980, 1019, 1090, 1117, 1136, 1180, 1203, 1216, 1289, 1315, 1352, 1393, 1396, 1414, 1417, 1442, 1454, 1474, 1487, 1507, 1508, 1522, 1766, 3006, 3015, 3031, 3041, 3046, 3060, 3069, 3105, 3115, 3118, 3165, 3800
Zero-point energy: 109.9 kcal/mol
Entropy at 298.15 K (vibrations below 60 cm^-1 counted as 60): 401.0 J/(mol K)
Rotational constants (GHz): 2.862, 1.422, 1.135

### CC(=O)C[C@H](CO)CB(O)O, C6H13BO4

Frequencies (harmonic, cm-1): 46, 82, 105, 122, 129, 148, 162, 180, 232, 292, 301, 361, 400, 407, 467, 484, 542, 587, 647, 672, 778, 812, 836, 846, 884, 906, 990, 992, 1029, 1043, 1094, 1102, 1112, 1152, 1157, 1200, 1222, 1268, 1275, 1307, 1358, 1383, 1395, 1397, 1407, 1433, 1449, 1470, 1475, 1484, 1496, 1513, 1748, 2984, 3021, 3043, 3044, 3054, 3077, 3080, 3108, 3114, 3167, 3635, 3843, 3847
Zero-point energy: 126.4 kcal/mol
Entropy at 298.15 K (vibrations below 60 cm^-1 counted as 60): 460.7 J/(mol K)
Rotational constants (GHz): 1.155, 0.886, 0.553

### CC(=O)C[C@H](CO)CC1CC1, C9H16O2

Frequencies (harmonic, cm-1): 39, 53, 70, 84, 112, 125, 167, 217, 230, 247, 278, 334, 370, 389, 467, 499, 588, 615, 782, 803, 817, 836, 848, 866, 919, 946, 961, 995, 998, 1022, 1046, 1070, 1077, 1132, 1140, 1148, 1157, 1191, 1205, 1215, 1226, 1246, 1284, 1287, 1302, 1357, 1389, 1396, 1417, 1431, 1446, 1456, 1474, 1474, 1486, 1491, 1519, 1534, 1770, 3018, 3022, 3036, 3043, 3047, 3066, 3078, 3085, 3113, 3140, 3143, 3148, 3160, 3226, 3239, 3864
Zero-point energy: 149.4 kcal/mol
Entropy at 298.15 K (vibrations below 60 cm^-1 counted as 60): 471.8 J/(mol K)
Rotational constants (GHz): 2.404, 0.512, 0.484

### CC(=O)C[C@H](CO)CCN, C7H15NO2

Frequencies (harmonic, cm-1): 31, 42, 82, 102, 119, 174, 232, 259, 266, 310, 334, 368, 426, 464, 489, 600, 646, 752, 795, 832, 858, 892, 904, 945, 959, 993, 1000, 1041, 1075, 1089, 1122, 1166, 1174, 1190, 1240, 1263, 1280, 1325, 1337, 1379, 1390, 1394, 1405, 1418, 1434, 1456, 1474, 1486, 1487, 1511, 1516, 1523, 1655, 1769, 2984, 3011, 3016, 3023, 3033, 3043, 3069, 3075, 3083, 3096, 3113, 3162, 3497, 3514, 3582
Zero-point energy: 139.8 kcal/mol
Entropy at 298.15 K (vibrations below 60 cm^-1 counted as 60): 447.1 J/(mol K)
Rotational constants (GHz): 1.870, 0.797, 0.708